Calculated conformers (gas phase, atoms numbered as in the SMILES, hydrogens last, from a machine-learned potential, ±0.1 kcal/mol)

O=C/C=C/C=C/C=C\c1ccc(Cl)cc1:

conformer	shape	ΔE (kcal/mol)
1	O1-C2-C3-C4 180°; C3-C4-C5-C6 180°; C5-C6-C7-C8 -176°; C7-C8-C9-C10 -142°	0.00
2	O1-C2-C3-C4 -1°; C3-C4-C5-C6 -180°; C5-C6-C7-C8 -176°; C7-C8-C9-C10 -143°	1.76
3	O1-C2-C3-C4 180°; C3-C4-C5-C6 -15°; C5-C6-C7-C8 -176°; C7-C8-C9-C10 -143°	2.93
4	O1-C2-C3-C4 -179°; C3-C4-C5-C6 -178°; C5-C6-C7-C8 -35°; C7-C8-C9-C10 -44°	4.02
5	O1-C2-C3-C4 0°; C3-C4-C5-C6 178°; C5-C6-C7-C8 35°; C7-C8-C9-C10 -138°	5.63

O=C/C=C/C=C\C=C\c1ccc(Cl)cc1:

conformer	shape	ΔE (kcal/mol)
1	O1-C2-C3-C4 -180°; C3-C4-C5-C6 -180°; C5-C6-C7-C8 179°; C7-C8-C9-C10 -3°	0.00
2	O1-C2-C3-C4 0°; C3-C4-C5-C6 179°; C5-C6-C7-C8 -180°; C7-C8-C9-C10 -178°	1.44
3	O1-C2-C3-C4 180°; C3-C4-C5-C6 173°; C5-C6-C7-C8 -40°; C7-C8-C9-C10 -12°	3.24

Cc1ccc2c(CCc3cncc(C(F)F)n3)scc2c1/C=N\O:

conformer	shape	ΔE (kcal/mol)
1	C5-C6-C7-C8 -90°; C6-C7-C8-C9 58°; C7-C8-C9-C10 -99°; C12-C13-C14-F15 -32°; C20-C21-C22-N23 124°	0.00
2	C5-C6-C7-C8 -90°; C6-C7-C8-C9 58°; C7-C8-C9-C10 -100°; C12-C13-C14-F15 -26°; C20-C21-C22-N23 -123°	0.03
3	C5-C6-C7-C8 -90°; C6-C7-C8-C9 58°; C7-C8-C9-C10 -99°; C12-C13-C14-F15 -28°; C20-C21-C22-N23 -64°	0.87
4	C5-C6-C7-C8 -74°; C6-C7-C8-C9 -60°; C7-C8-C9-C10 104°; C12-C13-C14-F15 -72°; C20-C21-C22-N23 -122°	1.27
5	C5-C6-C7-C8 -74°; C6-C7-C8-C9 -60°; C7-C8-C9-C10 106°; C12-C13-C14-F15 59°; C20-C21-C22-N23 123°	1.29